## Bond dissociation enthalpies (calculated, isolated molecules, 298.15 K, ±2 kJ/mol)

### COC(=O)c1ccncc1C

bond: radicals formed, bond dissociation enthalpy (kJ/mol)
C-H: COC(=O)c1[c]cncc1C + [H], 475.6
C-H: COC(=O)c1c[c]ncc1C + [H], 452.3
C-H: COC(=O)c1ccn[c]c1C + [H], 449.9
C-C: CO[C]=O + Cc1[c]ccnc1, 437.0
C-C: COC(=O)c1[c]cncc1 + [CH3], 434.9
C-O: C[O] + Cc1cnccc1[C]=O, 418.5
C-H: [CH2]OC(=O)c1ccncc1C + [H], 415.6
C-H: [CH2]c1cnccc1C(=O)OC + [H], 375.9
C-O: [CH3] + Cc1cnccc1C([O])=O, 366.7

### COC(=O)c1ccncc1C#N

C-C: COC(=O)c1[c]cncc1 + [C]#N, 547.5
C-H: COC(=O)c1[c]cncc1C#N + [H], 483.5
C-H: COC(=O)c1ccn[c]c1C#N + [H], 456.5
C-H: COC(=O)c1c[c]ncc1C#N + [H], 454.9
C-C: CO[C]=O + N#Cc1[c]ccnc1, 438.2
C-O: C[O] + N#Cc1cnccc1[C]=O, 424.9
C-H: [CH2]OC(=O)c1ccncc1C#N + [H], 418.3
C-O: [CH3] + N#Cc1cnccc1C([O])=O, 377.0

### COC(=O)c1ccncc1C(=O)OC

C-H: COC(=O)c1[c]cncc1C(=O)OC + [H], 479.4
C-H: COC(=O)c1[c]nccc1C(=O)OC + [H], 452.9
C-H: COC(=O)c1c[c]ncc1C(=O)OC + [H], 451.3
C-C: COC(=O)c1[c]cncc1 + CO[C]=O, 433.1
C-C: CO[C]=O + COC(=O)c1[c]ccnc1, 426.7
C-H: [CH2]OC(=O)c1ccncc1C(=O)OC + [H], 417.7
C-H: [CH2]OC(=O)c1cnccc1C(=O)OC + [H], 416.6
C-O: COC(=O)c1ccncc1[C]=O + C[O], 412.8
C-O: C[O] + COC(=O)c1cnccc1[C]=O, 396.8
C-O: [CH3] + COC(=O)c1cnccc1C([O])=O, 373.2
C-O: COC(=O)c1ccncc1C([O])=O + [CH3], 371.0